## Enthalpies of homolysis of CC(=O)c1ccc(Br)o1, computed (isolated molecules, 298.15 K, ±0.5 kcal/mol)

bond  radicals formed              enthalpy of homolysis (kcal/mol)
C-C   [CH3] + O=[C]c1ccc(Br)o1     87.0
C-C   C[C]=O + Brc1cc[c]o1         107.3
C-Br  CC(=O)c1cc[c]o1 + [Br]       85.7
C-H   [CH2]C(=O)c1ccc(Br)o1 + [H]  96.1
C-H   CC(=O)c1[c]cc(Br)o1 + [H]    121.1
C-H   CC(=O)c1c[c]c(Br)o1 + [H]    121.3